Distorted molecules: calculated positions (Å), displacements from the relaxed shape (Å), forces (eV/Å, ±0.009) and work on the way back, half of force times distance (eV); atoms in the order of the SMILES, hydrogens last

## C=C[C@H](Cc1ccc(Cl)cc1)C(=O)O

{"atoms": ["C", "C", "C", "C", "C", "C", "C", "C", "Cl", "C", "C", "C", "O", "O", "H", "H", "H", "H", "H", "H", "H", "H", "H", "H", "H"],
 "positions": [[-3.35, -1.02, 1.76], [-2.62, 0.01, 1.35], [-1.42, -0.12, 0.45], [-0.1, 0.06, 1.08], [1.08, 0.19, 0.3], [1.73, -1.05, 0.25], [2.82, -1.25, -0.57], [3.28, -0.21, -1.36], [4.65, -0.45, -2.4], [2.66, 1.03, -1.33], [1.56, 1.22, -0.5], [-1.66, 0.71, -0.79], [-1.64, 1.91, -0.82], [-1.91, -0.05, -1.88], [-3.12, -2.03, 1.45], [-4.19, -0.88, 2.42], [-2.86, 1.02, 1.66], [-1.3, -1.16, 0.15], [-0.04, -0.18, 2.09], [-0.27, 1.43, 1.4], [1.37, -1.86, 0.87], [3.32, -2.21, -0.61], [3.04, 1.84, -1.95], [1.07, 2.19, -0.47], [-2.06, 0.57, -2.61]],
 "displacements": [[0.0, 0.0, 0.0], [0.0, 0.0, 0.0], [0.0, 0.0, 0.0], [0.04, -0.31, -0.07], [0.0, 0.0, 0.0], [0.0, 0.0, 0.0], [0.0, 0.0, 0.0], [0.0, 0.0, 0.0], [0.0, 0.0, 0.0], [0.0, 0.0, 0.0], [0.0, 0.0, 0.0], [0.0, 0.0, 0.0], [0.0, 0.0, 0.0], [0.0, 0.0, 0.0], [0.0, 0.0, 0.0], [0.0, 0.0, 0.0], [0.0, 0.0, 0.0], [0.0, 0.0, 0.0], [0.0, 0.0, 0.0], [0.0, 0.0, 0.0], [0.0, 0.0, 0.0], [0.0, 0.0, 0.0], [0.0, 0.0, 0.0], [0.0, 0.0, 0.0], [0.0, 0.0, 0.0]],
 "forces": [[0.01, -0.01, -0.02], [0.28, 0.1, 0.18], [-0.73, -2.22, -0.93], [-2.03, 9.33, 1.8], [1.73, -2.26, -1.22], [1.07, -0.13, -0.63], [0.15, -0.16, 0.06], [0.03, -0.05, 0.0], [-0.01, 0.01, 0.0], [-0.04, -0.07, 0.12], [-0.4, 0.22, 0.19], [0.33, 0.2, -0.01], [-0.04, -0.05, 0.03], [-0.01, -0.04, 0.07], [0.0, -0.01, 0.0], [0.0, 0.01, -0.01], [0.03, 0.02, 0.0], [-0.99, -0.37, -0.59], [0.31, -1.55, 1.5], [0.38, -3.04, -0.49], [-0.01, 0.01, -0.05], [0.02, 0.02, -0.03], [-0.02, 0.02, 0.02], [-0.05, 0.01, 0.0], [-0.01, 0.02, 0.01]],
 "work": [[0.0], [0.0], [0.0], [1.55], [0.0], [0.0], [0.0], [0.0], [0.0], [0.0], [0.0], [0.0], [0.0], [0.0], [0.0], [0.0], [0.0], [0.0], [0.0], [0.0], [0.0], [0.0], [0.0], [0.0], [0.0]]}

Sum of the work: 1.55 eV. Energy above the relaxed shape: 2.01 eV

## Fc1ccc(-c2cc(C(F)F)no2)cc1

{"atoms": ["F", "C", "C", "C", "C", "C", "C", "C", "C", "F", "F", "N", "O", "C", "C", "H", "H", "H", "H", "H", "H"],
 "positions": [[-0.22, -4.98, -0.06], [-0.23, -3.61, 0.1], [-0.06, -2.87, -1.14], [-0.03, -1.49, -1.01], [-0.08, -0.88, 0.14], [0.0, 0.59, 0.32], [0.12, 1.49, -0.67], [0.13, 2.73, 0.08], [0.2, 4.13, -0.34], [1.29, 4.38, -1.21], [-0.81, 4.36, -1.14], [0.05, 2.61, 1.36], [-0.01, 1.13, 1.54], [-0.19, -1.65, 1.31], [-0.18, -3.09, 1.3], [-0.11, -3.35, -2.1], [0.09, -0.95, -1.98], [0.1, 1.44, -1.74], [0.19, 4.87, 0.55], [-0.14, -1.21, 2.34], [-0.21, -3.68, 2.17]],
 "displacements": [[0.01, -0.01, -0.05], [-0.06, 0.02, 0.04], [0.03, 0.04, -0.03], [0.0, 0.03, 0.02], [-0.03, 0.0, -0.07], [-0.02, 0.02, 0.05], [0.03, -0.06, 0.0], [0.0, -0.01, -0.02], [-0.01, -0.02, 0.02], [-0.03, 0.05, -0.1], [0.04, -0.08, 0.02], [-0.03, 0.1, -0.03], [-0.02, 0.0, 0.04], [-0.06, -0.01, -0.06], [0.01, -0.06, 0.0], [-0.03, 0.07, -0.04], [0.06, -0.01, -0.04], [-0.02, -0.02, 0.0], [-0.03, 0.02, 0.08], [0.0, -0.06, 0.01], [0.05, -0.04, -0.02]],
 "forces": [[-0.21, 1.02, 0.3], [1.11, -2.4, -5.63], [-1.09, -0.62, 2.19], [0.64, -2.13, -6.68], [-0.41, 2.37, 6.76], [0.11, -1.26, -0.59], [-0.2, 2.62, 0.6], [0.6, -1.05, 0.15], [1.59, 1.85, -0.28], [-0.32, -0.41, 1.58], [-2.15, 0.67, -0.82], [0.15, -2.43, 0.31], [-0.21, 1.38, -0.44], [0.72, -1.21, 1.78], [-0.54, 3.73, 1.62], [0.2, -0.11, 0.22], [-0.17, -0.14, 1.01], [0.1, -0.38, -0.01], [0.33, -1.18, -1.53], [-0.21, 0.03, -1.3], [-0.03, -0.32, 0.75]],
 "work": [[0.01], [0.17], [0.06], [0.1], [0.23], [0.03], [0.08], [0.0], [0.03], [0.08], [0.08], [0.13], [0.01], [0.07], [0.11], [0.01], [0.02], [0.0], [0.08], [0.01], [0.0]]}

Sum of the work: 1.31 eV. Energy above the relaxed shape: 1.32 eV

## COCP(C)(C)=O

{"atoms": ["C", "O", "C", "P", "C", "C", "O", "H", "H", "H", "H", "H", "H", "H", "H", "H", "H", "H"],
 "positions": [[1.67, -2.04, 0.77], [0.73, -1.08, 0.04], [0.13, 0.02, 1.01], [-0.88, 1.05, 0.12], [0.38, 1.77, -1.09], [-1.94, -0.01, -0.77], [-1.42, 2.12, 0.96], [1.08, -2.54, 1.42], [2.07, -2.6, -0.01], [2.47, -1.46, 1.31], [0.94, 0.4, 1.71], [-0.3, -0.69, 1.61], [-0.3, 2.42, -1.68], [1.07, 2.3, -0.55], [0.78, 0.93, -1.72], [-2.47, 0.71, -1.42], [-2.64, -0.52, -0.19], [-1.4, -0.72, -1.39]],
 "displacements": [[0.02, -0.06, 0.0], [-0.1, -0.04, -0.06], [-0.11, 0.16, 0.01], [-0.07, 0.0, 0.02], [0.09, 0.0, 0.03], [0.0, -0.02, 0.06], [0.04, 0.11, -0.05], [0.0, 0.03, -0.06], [0.0, 0.03, -0.02], [0.01, 0.01, 0.01], [-0.05, -0.04, 0.15], [0.09, -0.04, -0.13], [-0.01, 0.01, 0.1], [0.04, -0.08, 0.05], [-0.01, -0.06, -0.03], [0.07, 0.07, 0.07], [-0.03, -0.02, -0.05], [-0.01, 0.01, 0.02]],
 "forces": [[-0.14, 4.84, -1.46], [1.19, 0.86, 1.31], [5.13, -3.74, 0.7], [2.02, 2.1, -1.79], [-3.72, -2.53, -1.65], [0.18, 1.18, -2.1], [-1.14, 0.64, 0.66], [-1.5, -1.91, 2.07], [0.59, -1.03, -0.95], [-0.66, -0.44, -0.47], [-0.85, 0.29, -1.53], [-2.33, -1.11, 2.07], [0.9, -0.17, 0.11], [1.6, 1.13, 1.07], [-0.16, 1.09, 0.66], [-0.08, -0.53, 0.03], [-1.22, -0.77, 1.26], [0.19, 0.09, 0.02]],
 "work": [[0.15], [0.12], [0.58], [0.09], [0.19], [0.07], [0.0], [0.09], [0.01], [0.01], [0.1], [0.22], [0.0], [-0.01], [0.04], [0.02], [0.01], [0.0]]}

Sum of the work: 1.68 eV. Energy above the relaxed shape: 1.76 eV

## COCCOC(=O)/C=C\CC(=O)O

{"atoms": ["C", "O", "C", "C", "O", "C", "O", "C", "C", "C", "C", "O", "O", "H", "H", "H", "H", "H", "H", "H", "H", "H", "H", "H", "H"],
 "positions": [[0.93, -2.89, -0.97], [1.35, -1.77, -0.21], [1.56, -0.64, -1.04], [1.81, 0.59, -0.2], [0.6, 1.21, 0.27], [-0.02, 1.95, -0.78], [0.35, 2.15, -1.76], [-1.37, 2.43, -0.16], [-2.12, 1.94, 0.83], [-1.82, 0.79, 1.75], [-1.23, -0.41, 1.06], [-1.54, -0.78, -0.05], [-0.32, -1.04, 1.82], [0.85, -3.73, -0.29], [-0.03, -2.69, -1.44], [1.67, -3.12, -1.74], [2.43, -0.82, -1.68], [0.69, -0.48, -1.68], [2.37, 0.33, 0.69], [2.37, 1.32, -0.79], [-1.75, 3.25, -0.75], [-3.06, 2.44, 1.01], [-1.13, 1.1, 2.54], [-2.74, 0.47, 2.24], [0.2, -1.59, 1.21]],
 "displacements": [[0.0, 0.0, 0.0], [0.0, 0.0, 0.0], [0.0, 0.0, 0.0], [0.0, 0.0, 0.0], [0.0, 0.0, 0.0], [0.05, 0.02, -0.13], [0.0, 0.0, 0.0], [0.0, 0.0, 0.0], [0.0, 0.0, 0.0], [0.0, 0.0, 0.0], [0.0, 0.0, 0.0], [0.0, 0.0, 0.0], [0.0, 0.0, 0.0], [0.0, 0.0, 0.0], [0.0, 0.0, 0.0], [0.0, 0.0, 0.0], [0.0, 0.0, 0.0], [0.0, 0.0, 0.0], [0.0, 0.0, 0.0], [0.0, 0.0, 0.0], [0.0, 0.0, 0.0], [0.0, 0.0, 0.0], [0.0, 0.0, 0.0], [0.0, 0.0, 0.0], [0.0, 0.0, 0.0]],
 "forces": [[0.02, -0.01, 0.0], [-0.01, 0.0, -0.04], [0.09, -0.02, 0.01], [-0.19, -0.08, 0.41], [0.41, 0.46, -1.64], [-7.72, -3.32, 18.0], [6.19, 2.99, -15.41], [0.91, 0.0, -1.16], [0.3, -0.12, -0.12], [-0.03, -0.01, -0.01], [0.02, 0.08, -0.04], [-0.01, -0.04, -0.01], [0.01, -0.04, 0.0], [0.0, 0.0, 0.0], [-0.01, 0.0, 0.0], [0.0, 0.01, 0.01], [0.01, -0.04, -0.02], [-0.02, -0.04, 0.01], [0.13, -0.03, -0.05], [0.11, -0.02, -0.02], [-0.23, 0.14, 0.08], [0.03, 0.05, 0.01], [0.0, 0.0, -0.01], [0.0, 0.0, 0.0], [-0.01, 0.02, 0.01]],
 "work": [[0.0], [0.0], [0.0], [0.0], [0.0], [1.4], [0.0], [0.0], [0.0], [0.0], [0.0], [0.0], [0.0], [0.0], [0.0], [0.0], [0.0], [0.0], [0.0], [0.0], [0.0], [0.0], [0.0], [0.0], [0.0]]}

Sum of the work: 1.40 eV. Energy above the relaxed shape: 1.25 eV

## CC(=O)OCC(=O)/N=C/c1ccccc1

{"atoms": ["C", "C", "O", "O", "C", "C", "O", "N", "C", "C", "C", "C", "C", "C", "C", "H", "H", "H", "H", "H", "H", "H", "H", "H", "H", "H"],
 "positions": [[1.46, 3.94, 3.56], [1.14, 2.57, 2.72], [1.87, 2.15, 1.97], [0.06, 1.92, 3.28], [-0.3, 0.8, 2.46], [-0.7, 1.05, 1.09], [-0.87, 2.19, 0.65], [-0.77, -0.3, 0.24], [-0.22, -0.15, -0.95], [-0.43, -1.3, -1.47], [-1.01, -2.47, -1.34], [-1.16, -3.55, -2.27], [-0.53, -3.36, -3.47], [0.14, -2.28, -4.02], [0.02, -1.14, -2.92], [0.49, 4.51, 3.18], [2.27, 4.27, 3.13], [1.14, 3.77, 4.42], [-1.12, 0.16, 2.99], [0.68, 0.05, 2.56], [0.19, 0.73, -1.18], [-1.44, -2.33, -0.36], [-1.64, -4.45, -1.98], [-0.61, -4.19, -4.31], [0.5, -2.3, -4.91], [0.6, -0.26, -3.35]],
 "displacements": [[0.11, 0.04, 0.13], [-0.03, 0.0, -0.06], [-0.04, 0.08, 0.0], [0.02, -0.05, 0.07], [-0.04, 0.04, -0.07], [-0.04, 0.03, 0.0], [0.02, 0.07, 0.0], [0.02, -0.12, -0.13], [0.09, 0.01, -0.14], [-0.03, 0.0, 0.25], [0.03, 0.01, 0.01], [-0.04, -0.01, -0.03], [0.03, 0.06, 0.05], [0.06, -0.03, -0.13], [-0.14, 0.05, 0.08], [-0.1, -0.07, 0.13], [-0.07, -0.01, -0.07], [-0.08, -0.05, -0.09], [-0.02, -0.15, -0.07], [0.1, -0.03, 0.01], [-0.02, 0.0, 0.01], [0.03, 0.23, 0.0], [-0.03, 0.0, -0.03], [0.01, 0.06, -0.1], [-0.01, -0.14, -0.03], [-0.06, 0.01, -0.07]],
 "forces": [[-6.52, -1.92, -8.77], [-2.19, 4.08, 6.93], [3.36, -2.66, -4.91], [-0.6, 0.04, -1.71], [1.73, -4.02, 4.08], [0.17, 0.32, -3.48], [0.06, -2.35, 0.36], [0.18, 5.11, 3.21], [-3.16, 1.71, 9.35], [4.1, -2.67, -15.13], [-3.03, -3.5, 2.83], [1.34, 3.11, 1.41], [-0.24, -3.77, -4.48], [-4.36, 3.16, 11.68], [3.17, -1.77, -3.93], [2.11, -0.27, 0.31], [4.28, 2.04, -0.9], [-1.02, -1.22, 8.16], [1.34, 1.48, -0.86], [-2.51, 1.64, -0.94], [1.8, 3.05, -1.91], [-0.86, -2.02, 0.65], [-0.41, -0.53, 0.03], [-0.01, 0.96, 2.09], [2.37, 0.58, -5.47], [-1.12, -0.55, 1.41]],
 "work": [[0.97], [0.18], [0.17], [0.07], [0.26], [0.0], [0.08], [0.51], [0.79], [1.95], [0.05], [0.06], [0.23], [0.94], [0.42], [0.08], [0.13], [0.3], [0.09], [0.15], [0.03], [0.25], [-0.01], [0.08], [-0.03], [0.02]]}

Sum of the work: 7.76 eV. Energy above the relaxed shape: 7.95 eV